Conformers of CN[C@H]1Sc2ncsc2CN([C@H](Br)C(F)F)C[C@H]1N(C)C, calculated (gas phase, atoms numbered as in the SMILES, hydrogens last, ±0.004 eV)

conformer,shape,energy above the lowest (eV)
1,C1-N2-C3-S4 55°; C10-N11-C12-Br13 65°; N11-C12-C14-F15 71°; C17-C18-N19-C20 -81°,0.000
2,C1-N2-C3-S4 63°; C10-N11-C12-Br13 62°; N11-C12-C14-F15 -166°; C17-C18-N19-C20 -77°,0.092
3,C1-N2-C3-S4 64°; C10-N11-C12-Br13 61°; N11-C12-C14-F15 60°; C17-C18-N19-C20 -173°,0.096
4,C1-N2-C3-S4 73°; C10-N11-C12-Br13 64°; N11-C12-C14-F15 -60°; C17-C18-N19-C20 -148°,0.110
5,C1-N2-C3-S4 72°; C10-N11-C12-Br13 -69°; N11-C12-C14-F15 -165°; C17-C18-N19-C20 -82°,0.189